# Proton affinities, calculated (gas phase, 298.15 K, ±1.9 kJ/mol)

## CSc1ccc(CO)[nH]1

ion formed: atom | proton affinity (kJ/mol)
C[SH+]c1ccc(CO)[nH]1: S | 848

## CSc1ccc(F)[nH]1

C[SH+]c1ccc(F)[nH]1: S | 831

## CSc1ccc(N)[nH]1

CSc1ccc([NH3+])[nH]1: N | 862
C[SH+]c1ccc(N)[nH]1: S | 855